Enthalpies of isomers, calculated (gas phase, 298.15 K):

**C11H12N2O2S2 (±0.03 eV)**

isomer: ΔH relative to the lowest isomer listed (eV)
- Cc1ccnc(Cc2cscc2S(N)(=O)=O)c1: 0.000
- Cc1ccc(Sc2c[nH]cc2S(N)(=O)=O)cc1: 0.235
- O[C@H](OCc1ccccc1)[C@@H](S)c1ncns1: 0.251
- COc1nc2scnc2c2c1C[C@](S)(OC)C2: 0.259
- CSc1c(Sc2cocn2)ccn1/C=C/CO: 1.826

**C8H19N3O2 (±0.01 eV)**

- CC(C)O[C@H]1CC[C@H](NN)NCO1: 0.000
- CC(C)O[C@H]1CC[C@@H](NN)NCO1: 0.015